Computed conformers (gas phase, atoms numbered as in the SMILES, hydrogens last, machine-learned potential, ±0.4 kJ/mol)

C[C@@H](S)CCCl:

conformer  shape                                                    ΔE (kJ/mol)
1          C1-C2-S3-H11 56°; C1-C2-C4-C5 173°; C2-C4-C5-Cl6 -64°    0.0
2          C1-C2-S3-H11 62°; C1-C2-C4-C5 57°; C2-C4-C5-Cl6 59°      3.7
3          C1-C2-S3-H11 60°; C1-C2-C4-C5 173°; C2-C4-C5-Cl6 -177°   3.7
4          C1-C2-S3-H11 -61°; C1-C2-C4-C5 56°; C2-C4-C5-Cl6 60°     5.0
5          C1-C2-S3-H11 -57°; C1-C2-C4-C5 174°; C2-C4-C5-Cl6 -175°  5.5

C[C@@H](S)CCS:

conformer  shape                                                                        ΔE (kJ/mol)
1          C1-C2-S3-H11 64°; C1-C2-C4-C5 178°; C2-C4-C5-S6 -60°; C4-C5-S6-H16 81°       0.0
2          C1-C2-S3-H11 -164°; C1-C2-C4-C5 -176°; C2-C4-C5-S6 -56°; C4-C5-S6-H16 -178°  2.9
3          C1-C2-S3-H11 -65°; C1-C2-C4-C5 171°; C2-C4-C5-S6 -63°; C4-C5-S6-H16 -65°     2.9
4          C1-C2-S3-H11 59°; C1-C2-C4-C5 171°; C2-C4-C5-S6 -176°; C4-C5-S6-H16 -67°     3.3
5          C1-C2-S3-H11 63°; C1-C2-C4-C5 59°; C2-C4-C5-S6 58°; C4-C5-S6-H16 61°         3.8

C[C@@H](S)CCS(C)(=O)=O:

conformer  shape                                                                       ΔE (kJ/mol)
1          C1-C2-S3-H14 57°; C1-C2-C4-C5 174°; C2-C4-C5-S6 -76°; C4-C5-S6-C7 -175°     0.0
2          C1-C2-S3-H14 -176°; C1-C2-C4-C5 -60°; C2-C4-C5-S6 -179°; C4-C5-S6-C7 178°   3.4
3          C1-C2-S3-H14 58°; C1-C2-C4-C5 172°; C2-C4-C5-S6 -81°; C4-C5-S6-C7 -74°      3.4
4          C1-C2-S3-H14 -56°; C1-C2-C4-C5 179°; C2-C4-C5-S6 -65°; C4-C5-S6-C7 94°      4.1
5          C1-C2-S3-H14 -163°; C1-C2-C4-C5 180°; C2-C4-C5-S6 -172°; C4-C5-S6-C7 -177°  4.7

CC[C@@H](C)C=[N+]=[N-]:

conformer  shape                                ΔE (kJ/mol)
1          C1-C2-C3-C4 176°; C2-C3-C5-N6 99°    0.0
2          C1-C2-C3-C4 173°; C2-C3-C5-N6 -31°   0.2
3          C1-C2-C3-C4 174°; C2-C3-C5-N6 -88°   1.3
4          C1-C2-C3-C4 65°; C2-C3-C5-N6 -126°   2.2
5          C1-C2-C3-C4 -60°; C2-C3-C5-N6 -109°  2.2

CC[C@@H](C)CCC#N:

conformer  shape                                                 ΔE (kJ/mol)
1          C1-C2-C3-C4 62°; C2-C3-C5-C6 174°; C3-C5-C6-C7 -59°   0.0
2          C1-C2-C3-C4 173°; C2-C3-C5-C6 179°; C3-C5-C6-C7 -57°  0.4
3          C1-C2-C3-C4 -67°; C2-C3-C5-C6 56°; C3-C5-C6-C7 57°    1.4
4          C1-C2-C3-C4 63°; C2-C3-C5-C6 174°; C3-C5-C6-C7 -174°  2.0
5          C1-C2-C3-C4 59°; C2-C3-C5-C6 62°; C3-C5-C6-C7 174°    2.5

CC[C@@H](C)CCC(C)=O:

conformer  shape                                                                    ΔE (kJ/mol)
1          C1-C2-C3-C4 64°; C2-C3-C5-C6 172°; C3-C5-C6-C7 -68°; C5-C6-C7-C8 168°    0.0
2          C1-C2-C3-C4 63°; C2-C3-C5-C6 173°; C3-C5-C6-C7 -173°; C5-C6-C7-C8 175°   0.8
3          C1-C2-C3-C4 174°; C2-C3-C5-C6 178°; C3-C5-C6-C7 -173°; C5-C6-C7-C8 176°  0.9
4          C1-C2-C3-C4 59°; C2-C3-C5-C6 63°; C3-C5-C6-C7 173°; C5-C6-C7-C8 -178°    1.2
5          C1-C2-C3-C4 178°; C2-C3-C5-C6 -59°; C3-C5-C6-C7 -179°; C5-C6-C7-C8 179°  1.7